Calculated isomers (gas phase, 298.15 K):

**C11H16N4O4S (±0.3 kcal/mol)**

| isomer | enthalpy above the lowest of these (kcal/mol) |
| --- | --- |
| O=C(NCS(=O)(=O)c1ccn[nH]1)[C@@H]1CC[C@@H]2NCO[C@H]21 | 14.8 |
| O=C(NCS(=O)(=O)c1ccn[nH]1)[C@@H]1CC[C@H]2NCO[C@@H]21 | 13.0 |
| O=C(NCS(=O)(=O)c1ccn[nH]1)[C@@H]1CC[C@H]2NCO[C@H]21 | 0.3 |
| O=C(NCS(=O)(=O)c1ccn[nH]1)[C@@H]1CC[C@@H]2NCO[C@@H]21 | 0.0 |

**C11H12N6S (±0.3 kcal/mol)**

| isomer | enthalpy above the lowest of these (kcal/mol) |
| --- | --- |
| C(=N/c1ncc[nH]1)/[C@@H]1CCc2nncnc2SC1 | 2.3 |
| C(=N\c1ncc[nH]1)/[C@@H]1CCc2nncnc2SC1 | 0.0 |

**C11H9ClO (±0.6 kcal/mol)**

| isomer | enthalpy above the lowest of these (kcal/mol) |
| --- | --- |
| COc1cccc2ccc(Cl)cc12 | 5.5 |
| COc1ccc2cccc(Cl)c2c1 | 4.9 |
| OCc1cccc2ccc(Cl)cc12 | 0.0 |

**C7H11N3O2 (±0.2 kcal/mol)**

| isomer | enthalpy above the lowest of these (kcal/mol) |
| --- | --- |
| N#CC[C@@H](N)C(=O)NC[C@H]1CO1 | 0.1 |
| N#CC[C@@H](N)C(=O)NC[C@@H]1CO1 | 0.0 |